Calculated positions (Å), displacements from the relaxed shape (Å), forces (eV/Å, ±0.009) and work on the way back, half of force times distance (eV), distorted molecules. Atoms in the order of the SMILES, hydrogens last

## Nc1cccc(/C=C\C(F)(F)F)c1

atom x y z dx dy dz Fx Fy Fz work
N1 -1.211 -2.636 -0.889 0.000 0.000 0.000 -0.024 -0.008 0.006 0.000
C2 -0.267 -1.610 -0.942 0.000 0.000 0.000 0.012 0.015 0.014 0.000
C3 0.904 -1.758 -1.687 0.000 0.000 0.000 0.024 0.001 -0.027 0.000
C4 1.798 -0.702 -1.799 0.000 0.000 0.000 -0.030 0.007 0.017 0.000
C5 1.543 0.510 -1.171 0.000 0.000 0.000 -0.021 -0.045 0.002 0.000
C6 0.386 0.660 -0.400 0.000 0.000 0.000 0.000 0.006 0.004 0.000
C7 0.155 1.958 0.249 0.000 0.000 0.000 0.015 0.159 -0.028 0.000
C8 -0.424 2.251 1.419 0.000 0.000 0.000 0.119 -0.268 -0.773 0.000
C9 -0.947 1.294 2.439 0.000 0.000 0.000 0.503 -3.147 -7.469 0.000
F10 -2.199 0.879 2.169 0.000 0.000 0.000 -0.794 -0.561 -0.736 0.000
F11 -0.990 1.819 3.493 0.006 -0.072 -0.144 -0.354 4.802 9.481 0.857
F12 -0.198 0.196 2.580 0.000 0.000 0.000 0.489 -0.980 -0.477 0.000
C13 -0.518 -0.396 -0.305 0.000 0.000 0.000 -0.011 0.005 -0.014 0.000
H14 -1.803 -2.613 -0.075 0.000 0.000 0.000 0.006 0.007 -0.006 0.000
H15 -0.833 -3.555 -1.041 0.000 0.000 0.000 0.011 -0.014 -0.004 0.000
H16 1.103 -2.695 -2.191 0.000 0.000 0.000 -0.003 0.003 0.006 0.000
H17 2.696 -0.825 -2.387 0.000 0.000 0.000 0.015 -0.005 -0.004 0.000
H18 2.239 1.331 -1.264 0.000 0.000 0.000 0.006 0.018 -0.001 0.000
H19 0.531 2.810 -0.308 0.000 0.000 0.000 0.032 -0.013 -0.019 0.000
H20 -0.521 3.284 1.720 0.000 0.000 0.000 -0.001 0.012 0.017 0.000
H21 -1.440 -0.273 0.247 0.000 0.000 0.000 0.006 0.003 0.016 0.000

Sum of the work: 0.857 eV. Energy above the relaxed shape: 0.719 eV

## C=C(C)CC(O)(O)Cc1ccccc1

atom x y z dx dy dz Fx Fy Fz work
C1 2.153 -1.450 2.925 0.000 0.000 0.000 0.897 2.236 -3.712 0.000
C2 2.470 -0.709 1.693 0.029 0.068 -0.112 -1.910 -4.400 6.941 0.566
C3 3.414 0.363 1.789 0.000 0.000 0.000 1.041 1.543 -0.868 0.000
C4 1.779 -1.138 0.501 0.000 0.000 0.000 -0.163 0.269 -1.801 0.000
C5 0.480 -0.363 0.259 0.000 0.000 0.000 -0.220 0.038 -0.077 0.000
O6 0.832 0.998 0.158 0.000 0.000 0.000 0.019 -0.003 -0.008 0.000
O7 -0.432 -0.561 1.309 0.000 0.000 0.000 0.042 -0.003 -0.091 0.000
C8 -0.214 -0.852 -1.015 0.000 0.000 0.000 0.003 -0.031 -0.018 0.000
C9 -1.409 -0.017 -1.387 0.000 0.000 0.000 0.024 -0.012 0.011 0.000
C10 -1.291 1.008 -2.325 0.000 0.000 0.000 0.018 0.023 -0.025 0.000
C11 -2.384 1.806 -2.652 0.000 0.000 0.000 0.039 -0.001 -0.014 0.000
C12 -3.611 1.585 -2.039 0.000 0.000 0.000 -0.028 0.040 -0.026 0.000
C13 -3.739 0.567 -1.100 0.000 0.000 0.000 -0.037 -0.021 0.034 0.000
C14 -2.646 -0.227 -0.775 0.000 0.000 0.000 -0.017 -0.017 0.019 0.000
H15 2.608 -1.187 3.869 0.000 0.000 0.000 0.061 0.103 -0.060 0.000
H16 1.472 -2.292 2.914 0.000 0.000 0.000 0.025 0.027 -0.137 0.000
H17 3.808 0.559 2.784 0.000 0.000 0.000 -0.193 -0.224 0.001 0.000
H18 4.249 0.131 1.126 0.000 0.000 0.000 0.208 0.243 -0.047 0.000
H19 2.938 1.264 1.404 0.000 0.000 0.000 0.228 0.245 -0.028 0.000
H20 2.452 -0.936 -0.333 0.000 0.000 0.000 -0.196 -0.101 -0.393 0.000
H21 1.527 -2.197 0.491 0.000 0.000 0.000 0.094 0.046 0.215 0.000
H22 0.020 1.483 -0.025 0.000 0.000 0.000 0.013 -0.001 0.008 0.000
H23 0.050 -0.402 2.130 0.000 0.000 0.000 0.055 -0.009 0.053 0.000
H24 -0.509 -1.890 -0.856 0.000 0.000 0.000 0.004 0.021 -0.004 0.000
H25 0.520 -0.825 -1.821 0.000 0.000 0.000 -0.010 0.003 0.011 0.000
H26 -0.336 1.177 -2.808 0.000 0.000 0.000 -0.027 -0.004 0.015 0.000
H27 -2.276 2.593 -3.386 0.000 0.000 0.000 -0.005 -0.013 0.017 0.000
H28 -4.463 2.200 -2.293 0.000 0.000 0.000 0.014 -0.009 0.008 0.000
H29 -4.691 0.393 -0.618 0.000 0.000 0.000 0.024 -0.003 -0.014 0.000
H30 -2.742 -1.009 -0.035 0.000 0.000 0.000 -0.002 0.012 -0.010 0.000

Sum of the work: 0.566 eV. Energy above the relaxed shape: 0.609 eV